Bond strengths (computed, gas phase, 298.15 K, ±0.02 eV):

**O=C1CC(C(F)F)C(=O)O1**

bond: radicals formed, bond dissociation enthalpy (eV)
- C-C: O=C1[CH]CC(=O)O1 + F[CH]F, 3.776
- C-F: O=C1CC([CH]F)C(=O)O1 + fluorine atom ([F]), 5.232
- C-H: O=C1[CH]C(C(F)F)C(=O)O1 + hydrogen atom ([H]), 4.179
- C-H: O=C1C[C](C(F)F)C(=O)O1 + hydrogen atom ([H]), 4.123
- C-H: O=C1CC([C](F)F)C(=O)O1 + hydrogen atom ([H]), 4.497

**O=C1CC(C2CCC2)C(=O)O1**

- C-C: O=C1[CH]CC(=O)O1 + [CH]1CCC1, 3.701
- C-H: O=C1[CH]C(C2CCC2)C(=O)O1 + hydrogen atom ([H]), 4.106
- C-H: O=C1C[C](C2CCC2)C(=O)O1 + hydrogen atom ([H]), 3.875
- C-H: O=C1CC([C]2CCC2)C(=O)O1 + hydrogen atom ([H]), 4.255
- C-H: O=C1CC(C2[CH]CC2)C(=O)O1 + hydrogen atom ([H]), 4.340
- C-H: O=C1CC(C2C[CH]C2)C(=O)O1 + hydrogen atom ([H]), 4.353

**O=C1CC(CCO)C(=O)O1**

- C-C: O=C1[CH]CC(=O)O1 + [CH2]CO, 3.708
- C-C: [CH2]C1CC(=O)OC1=O + [CH2]O, 3.849
- C-O: [CH2]CC1CC(=O)OC1=O + hydroxyl radical ([OH]), 4.137
- C-H: O=C1[CH]C(CCO)C(=O)O1 + hydrogen atom ([H]), 4.117
- C-H: O=C1C[C](CCO)C(=O)O1 + hydrogen atom ([H]), 3.896
- C-H: O=C1CC([CH]CO)C(=O)O1 + hydrogen atom ([H]), 4.318
- C-H: O=C1CC(C[CH]O)C(=O)O1 + hydrogen atom ([H]), 4.066
- O-H: [O]CCC1CC(=O)OC1=O + hydrogen atom ([H]), 4.602

**O=C1CC(CF)C(=O)O1**

- C-C: O=C1[CH]CC(=O)O1 + [CH2]F, 3.694
- C-F: [CH2]C1CC(=O)OC1=O + fluorine atom ([F]), 4.884
- C-H: O=C1[CH]C(CF)C(=O)O1 + hydrogen atom ([H]), 4.162
- C-H: O=C1C[C](CF)C(=O)O1 + hydrogen atom ([H]), 4.032
- C-H: O=C1CC([CH]F)C(=O)O1 + hydrogen atom ([H]), 4.369

**O=C1CC(CO)C(=O)O1**

- C-C: O=C1[CH]CC(=O)O1 + [CH2]O, 3.557
- C-O: [CH2]C1CC(=O)OC1=O + hydroxyl radical ([OH]), 4.164
- C-H: O=C1[CH]C(CO)C(=O)O1 + hydrogen atom ([H]), 4.126
- C-H: O=C1C[C](CO)C(=O)O1 + hydrogen atom ([H]), 4.020
- C-H: O=C1CC([CH]O)C(=O)O1 + hydrogen atom ([H]), 4.097
- O-H: [O]CC1CC(=O)OC1=O + hydrogen atom ([H]), 4.629

**O=C1CC(F)C(=O)O1**

- C-F: O=C1[CH]CC(=O)O1 + fluorine atom ([F]), 4.377
- C-H: O=C1[CH]C(F)C(=O)O1 + hydrogen atom ([H]), 4.228
- C-H: O=C1C[C](F)C(=O)O1 + hydrogen atom ([H]), 3.997

**O=C1CC(O)C(=O)O1**

- C-O: O=C1[CH]CC(=O)O1 + hydroxyl radical ([OH]), 3.801
- C-H: O=C1[CH]C(O)C(=O)O1 + hydrogen atom ([H]), 4.226
- C-H: O=C1C[C](O)C(=O)O1 + hydrogen atom ([H]), 3.615
- O-H: [O]C1CC(=O)OC1=O + hydrogen atom ([H]), 4.759

**O=C1CC(OC(F)(F)F)C(=O)O1**

- C-O: O=C1[CH]CC(=O)O1 + [O]C(F)(F)F, 3.733
- C-O: [O]C1CC(=O)OC1=O + F[C](F)F, 4.479
- C-F: O=C1CC(O[C](F)F)C(=O)O1 + fluorine atom ([F]), 5.535
- C-H: O=C1[CH]C(OC(F)(F)F)C(=O)O1 + hydrogen atom ([H]), 4.228
- C-H: O=C1C[C](OC(F)(F)F)C(=O)O1 + hydrogen atom ([H]), 3.959